# Calculated enthalpies of homolysis (isolated molecules, 298.15 K, ±2 kJ/mol)

## COC(=O)N1CC1C

bond	radicals formed	enthalpy of homolysis (kJ/mol)
C-H	COC(=O)N1[CH]C1C + [H] (hydrogen atom)	442
C-H	COC(=O)N1C[C]1C + [H] (hydrogen atom)	435
C-H	[CH2]C1CN1C(=O)OC + [H] (hydrogen atom)	420
C-O	C[O] (methoxy radical) + CC1CN1[C]=O	419
C-H	[CH2]OC(=O)N1CC1C + [H] (hydrogen atom)	416
C-C	COC(=O)N1[CH]C1 + [CH3] (methyl radical)	410
C-N	CO[C]=O + CC1C[N]1	376
C-O	[CH3] (methyl radical) + CC1CN1C([O])=O	362

## COC(=O)N1CC1C(C)CO

bond	radicals formed	enthalpy of homolysis (kJ/mol)
O-H	COC(=O)N1CC1C(C)C[O] + [H] (hydrogen atom)	450
C-H	COC(=O)N1[CH]C1C(C)CO + [H] (hydrogen atom)	448
C-H	COC(=O)N1C[C]1C(C)CO + [H] (hydrogen atom)	440
C-H	[CH2]C(CO)C1CN1C(=O)OC + [H] (hydrogen atom)	428
C-O	C[O] (methoxy radical) + CC(CO)C1CN1[C]=O	426
C-H	[CH2]OC(=O)N1CC1C(C)CO + [H] (hydrogen atom)	417
C-C	COC(=O)N1[CH]C1 + C[CH]CO	417
C-H	COC(=O)N1CC1[C](C)CO + [H] (hydrogen atom)	408
C-O	[CH2]C(C)C1CN1C(=O)OC + [OH] (hydroxyl radical)	405
C-H	COC(=O)N1CC1C(C)[CH]O + [H] (hydrogen atom)	397
C-N	CO[C]=O + CC(CO)C1C[N]1	382
C-C	COC(=O)N1CC1[CH]CO + [CH3] (methyl radical)	374
C-O	[CH3] (methyl radical) + CC(CO)C1CN1C([O])=O	369
C-C	C[CH]C1CN1C(=O)OC + [CH2]O	365